Tautomeric equilibria (calculated, gas phase, 298.15 K, ±0.016 to 0.03 eV)

tautomer A: tautomer B; ΔH (A to B) (eV); ΔG (A to B) (eV)
C#CCCC(O)=NCN: C#CCCC(=O)NCN; -0.520; -0.536
C#CCC=C(O)NCN: C#CCCC(=O)NCN; -1.034; -1.043
C#CCCC(O)=NCc1ccc(C(F)(F)F)cc1: C#CCCC(=O)NCc1ccc(C(F)(F)F)cc1; -0.627; -0.633
C#CCC=C(O)NCc1ccc(C(F)(F)F)cc1: C#CCCC(=O)NCc1ccc(C(F)(F)F)cc1; -1.167; -1.143
C#CCCN=C(O)CCC(C)=O: C#CCCNC(=O)CCC(C)=O; -0.644; -0.637
C#CCCNC(O)=CCC(=C)O: C#CCCNC(=O)CCC(C)=O; -1.665; -1.661
C#CCCNC(O)=CC=C(C)O: C#CCCNC(=O)CCC(C)=O; -1.359; -1.393
C#CCCNC(O)=CCC(C)=O: C#CCCNC(=O)CCC(C)=O; -1.009; -1.015
C#CCCN=C(O)CCc1ccccc1: C#CCCNC(=O)CCc1ccccc1; -0.592; -0.601
C#CCCNC(O)=CCc1ccccc1: C#CCCNC(=O)CCc1ccccc1; -1.176; -1.164
C#CCNC(O)=CBr: C#CCNC(=O)CBr; -0.990; -1.023
C#CCN=C(O)CBr: C#CCNC(=O)CBr; -0.633; -0.671
C#CCN=C(O)CC#N: C#CCNC(=O)CC#N; -0.655; -0.684
C#CCNC(O)=CC#N: C#CCNC(=O)CC#N; -0.643; -0.665
C#CCNC(=O)C=C(O)O: C#CCNC(=O)CC(=O)O; -0.361; -0.394
C#CCN=C(O)C=C(O)O: C#CCNC(=O)CC(=O)O; -0.972; -1.040
C#CCN=C(O)CC(=O)O: C#CCNC(=O)CC(=O)O; -0.589; -0.622
C#CCNC(O)=CC(=O)O: C#CCNC(=O)CC(=O)O; -0.334; -0.391
C#CCN=C(O)C=C(C)O: C#CCNC(=O)CC(C)=O; -0.521; -0.592
C#CCNC(=O)CC(=C)O: C#CCNC(=O)CC(C)=O; -0.442; -0.479
C#CCN=C(O)CC(C)=O: C#CCNC(=O)CC(C)=O; -0.559; -0.586
C#CCNC(=O)C=C(C)O: C#CCNC(=O)CC(C)=O; 0.063; 0.029